## Computed geometry (isolated molecules, Å, at the energy minimum)

45
C14H29NSi
H 1.767 1.671 1.415
H 0.366 0.393 2.759
H -3.310 1.823 0.023
H -0.002 -4.625 2.362
H 3.142 2.197 -1.174
H -0.866 -2.318 2.435
H -0.828 1.318 1.845
C 0.992 2.491 -1.478
H 1.546 -3.118 3.419
H -2.838 0.125 0.161
H 2.809 0.572 0.523
H -1.032 -1.172 -1.938
C 1.799 -1.826 1.689
H 2.422 3.338 -0.061
C -0.472 -2.669 1.479
C 1.971 1.260 0.425
C 2.251 2.397 -0.581
C 0.699 0.575 -0.113
C -2.063 2.576 -2.896
C 0.485 -1.637 0.881
H -2.068 -0.642 -3.265
C -0.450 0.314 2.029
H 2.585 -3.824 2.197
H -1.258 -0.254 2.487
H 2.667 -1.750 1.035
H -1.259 2.753 -3.612
H -0.430 2.394 0.115
H 0.692 -4.333 0.770
C -3.067 0.923 -0.546
H -1.314 -2.873 0.819
H -3.958 0.639 -1.109
C -1.229 -0.352 -2.631
N -0.070 -0.294 0.769
H 0.719 3.520 -1.705
C 0.442 -3.863 1.723
H -2.258 3.516 -2.376
H 0.682 -1.956 -0.147
Si -1.618 1.216 -1.687
H -0.355 -0.233 -3.274
C -0.102 1.744 -0.706
H 1.178 1.992 -2.433
C 1.691 -3.221 2.343
H -2.961 2.318 -3.460
H 1.000 -0.056 -0.957
H 1.903 -1.047 2.444

Structure: CN(C1CCCC1)[C@@H]1CCC[C@H]1[Si](C)(C)C

43
C15H27N
N -0.538 0.052 -1.037
H -0.144 3.582 -2.911
H 1.681 -1.545 -0.718
H 2.716 -0.659 1.354
C 1.194 -1.354 2.705
H 1.030 0.783 2.773
H 1.193 1.400 -4.550
C -0.671 -0.070 3.845
C -0.531 0.019 1.461
C -1.678 -0.956 1.772
C 0.275 -0.168 0.174
H 1.883 1.939 -1.483
C -1.853 -0.905 3.309
C 0.356 -0.076 2.713
H 1.565 3.450 -3.284
H -2.806 -0.459 3.589
C 0.838 2.008 -1.782
H -0.954 1.027 1.423
H 0.536 -2.224 2.804
H -1.749 -1.612 -0.647
H -1.842 -1.910 3.728
H -1.514 1.285 -3.139
C 0.296 1.881 -4.152
C 1.091 -1.464 0.198
H 0.431 -2.334 0.226
H 1.851 -1.362 3.577
H -1.419 -1.970 1.465
H 2.591 -2.408 1.436
H 1.089 -0.063 -2.385
H -1.990 -0.874 -2.220
H 0.283 2.429 -0.943
H -0.229 2.345 -4.986
H -0.267 -0.465 4.777
C 0.258 0.616 -2.124
C -1.238 -1.145 -1.483
H -0.719 -0.056 -3.979
C -0.545 0.854 -3.406
H -0.993 0.955 4.036
C 0.672 2.873 -3.050
H 1.005 0.645 0.186
H -0.570 -1.891 -1.939
C 2.004 -1.488 1.420
H -2.590 -0.684 1.243

Structure: CN(C1CCCC1)[C@@H]1CCC[C@@H]2CCC[C@@H]21

56
C19H33FN2O
H 2.722 0.355 5.961
C -1.988 -0.516 -3.552
H 1.557 -0.977 -1.732
H -4.158 -0.963 -3.266
H 2.253 -0.044 0.290
C 2.693 1.578 1.611
H 2.805 1.387 -0.522
H -0.978 -1.515 0.691
C 1.346 -0.194 2.916
F -1.561 0.000 -4.773
C 2.159 1.042 0.286
C -1.707 -2.012 -3.625
C -3.430 -0.163 -3.170
C -0.309 0.291 -0.163
H -3.001 -0.682 -1.078
H 0.704 -0.700 -3.251
H -0.398 -1.401 2.856
C -2.916 0.170 -1.749
H 1.416 -1.562 4.628
H 1.346 0.665 -2.348
C -2.372 -2.871 -2.564
H -3.329 1.056 -1.271
N -0.407 -0.278 -1.532
C 1.400 -0.492 4.418
H -3.766 0.720 -3.707
N -1.631 -3.048 -1.438
H -0.322 1.876 -3.309
H 3.683 1.150 1.792
H 0.758 -1.461 0.537
C -0.112 -0.865 0.826
H 2.100 -0.828 2.433
C 2.529 1.592 4.154
H -1.295 0.710 0.049
H 3.496 2.067 3.988
C 2.647 0.249 4.879
H 0.652 2.086 -0.870
H -2.097 -3.502 -0.670
C 0.864 -0.313 -2.247
C -0.026 -0.524 2.319
H 1.932 2.280 4.754
H 2.833 2.661 1.542
H -2.116 -2.340 -4.579
H -0.634 -2.190 -3.628
O -3.459 -3.390 -2.743
H 3.534 -0.289 4.537
H -0.724 0.286 2.557
H -0.961 -2.315 -1.234
H 0.338 2.058 0.832
H 0.514 -0.069 4.903
C -1.248 1.764 -2.748
H -2.057 2.120 -3.383
H -1.211 2.399 -1.864
C 0.701 1.444 0.007
H 0.911 1.903 2.759
C 1.806 1.280 2.818
C -1.485 0.313 -2.327

Structure: CN([C@@H]1CCC[C@@H]2CCC[C@H]2CC1)[C@]1(C)CC[C@]1(F)CC(N)=O

52
C17H31ClN2O
H -1.688 0.041 2.381
H 4.188 -3.885 0.489
H 0.050 1.080 1.005
H -0.691 3.063 -0.152
C -0.918 1.062 -0.863
H 1.417 -0.566 -0.872
C 2.194 -3.138 0.752
C 3.677 -3.120 1.073
C -1.791 0.234 -1.809
C -1.925 0.464 1.402
C -1.460 2.492 -0.687
C 3.620 -0.540 1.400
H -1.326 -0.740 -1.964
H -1.800 -1.839 -0.176
O 2.336 -0.367 -0.625
C 2.270 -0.186 0.776
H 0.824 -0.556 2.330
C 1.090 -1.007 1.363
H -0.991 1.020 -3.640
H -1.362 -2.198 1.503
H -3.330 1.909 2.172
C -0.969 -2.031 0.496
Cl 1.631 -4.872 0.765
H -0.479 -2.946 0.179
H 3.487 -0.658 2.480
H 4.282 0.316 1.264
H 5.338 -1.789 1.171
H -3.565 2.253 -2.567
C -2.711 2.517 0.190
N -0.036 -0.907 0.418
H 3.788 -3.395 2.127
H 2.005 -2.791 -0.259
C -0.679 0.427 0.515
H 2.075 0.871 0.993
H -2.645 2.831 -3.940
H 1.732 -2.490 2.613
H 4.376 -1.610 -0.281
C -1.677 3.163 -2.043
C -1.967 0.937 -3.152
H -2.109 4.156 -1.895
H -0.704 3.308 -2.521
C -2.554 2.332 -2.974
H -2.720 -0.150 0.977
H 0.065 1.150 -1.341
C -2.432 1.895 1.553
H -1.678 2.495 2.073
H -2.600 0.336 -3.807
H -3.527 1.972 -0.292
N 1.398 -2.386 1.668
C 4.314 -1.760 0.796
H -2.775 0.052 -1.367
H -3.049 3.549 0.305

Structure: CN([C@@H]1CCC[C@@H]2CCCC[C@@H]21)[C@H]1N[C@H](Cl)CCC[C@H]1O

52
C17H31ClN2O
C 2.290 -1.366 0.844
H 2.671 -3.410 1.216
H -0.256 -0.632 2.060
H -1.332 -0.128 -0.165
C 2.425 1.547 0.862
C 1.504 -0.480 -0.155
H -2.825 -0.324 1.886
H -3.849 0.158 -0.330
H 3.304 1.435 0.233
H -0.161 1.259 -1.862
H 0.045 2.248 1.126
C 1.982 -1.571 -2.311
C 1.498 -3.385 -0.598
H 0.460 -3.139 -0.842
Cl 2.884 -1.253 -3.830
H 0.515 -0.927 -0.298
C -3.544 1.916 -1.530
C -2.477 1.434 0.711
H 0.696 0.599 2.884
H 2.675 1.149 1.853
H 2.094 -1.001 1.853
H 1.533 -4.474 -0.547
C 2.385 -2.928 -1.759
H -0.887 2.702 -1.193
C -1.051 1.631 -1.356
H -2.389 0.365 -2.461
H 2.021 0.408 -1.888
N 1.285 0.900 0.231
H 0.989 -2.968 1.441
H -3.480 2.998 -1.382
C -0.176 0.445 2.245
C 0.015 1.173 0.910
H -1.327 1.984 3.205
C -2.282 1.430 -2.232
C -2.657 0.745 2.059
H -2.152 1.946 -3.185
C -1.203 0.951 0.002
C -3.701 1.233 -0.178
H 2.286 -3.636 -2.581
H -4.422 1.733 -2.152
O 3.683 -1.243 0.627
H 0.931 -1.605 -2.619
C -1.438 0.925 2.953
C 1.853 -2.832 0.785
H -3.553 1.130 2.550
H -1.571 0.389 3.893
H 3.436 -2.903 -1.471
H -2.362 2.512 0.890
H 3.766 -0.888 -0.272
H 2.206 2.609 0.962
N 2.255 -0.462 -1.424
H -4.590 1.603 0.338

Structure: CN([C@@H]1CCC[C@@H]2CCCC[C@H]21)[C@H]1N[C@@H](Cl)CCC[C@H]1O